Bonds broken and formed (computed, gas phase, 298.15 K, bond dissociation enthalpies in kJ/mol, machine-learned potential, ±2 kJ/mol)

CC(C)C1CCN(C(F)(F)F)CC1 + methane, C → isobutane, CC(C)C + FC(F)(F)N1CCCCC1
Broken: C-C in CC(C)C1CCN(C(F)(F)F)CC1 361.4, C-H in methane, C 438.0
Formed: C-C in isobutane, CC(C)C 369.2, C-H in FC(F)(F)N1CCCCC1 416.2
ΔH = 799.4 - 785.4 = 14.0 kJ/mol